## Bond lengths and angles (computed, isolated molecules, atoms numbered as in the SMILES, hydrogens last)

### CC(=O)NC[C@](O)(C#N)[Si](C)(C)C

bond: length (Å)
C1-C2: 1.503
C2=O3: 1.227
C2-N4: 1.351
N4-C5: 1.454
C5-C6: 1.539
C6-O7: 1.418
C6-C8: 1.473
C8#N9: 1.158
C6-Si10: 1.926
Si10-C11: 1.856
Si10-C12: 1.866
Si10-C13: 1.862

angle: value (degrees)
C1-C2-O3: 121.6
C1-C2-N4: 116.5
O3-C2-N4: 122.0
C2-N4-C5: 122.7
N4-C5-C6: 115.5
C5-C6-O7: 112.3
C5-C6-C8: 108.3
C5-C6-Si10: 111.7
O7-C6-C8: 111.4
O7-C6-Si10: 104.5
C8-C6-Si10: 108.6
C6-C8-N9: 176.7
C6-Si10-C11: 106.7
C6-Si10-C12: 108.5

### O=S(=O)(C1CCNCC1)[C@H]1CCCCS[C@H]2NCCCC[C@H]12

bond: length (Å)
O1=S2: 1.437
S2=O3: 1.440
S2-C4: 1.792
C4-C5: 1.529
C5-C6: 1.528
C6-N7: 1.457
N7-C8: 1.455
C8-C9: 1.531
S2-C10: 1.810
C10-C11: 1.537
C11-C12: 1.537
C12-C13: 1.521
C13-C14: 1.531
C14-S15: 1.814
S15-C16: 1.835
C16-N17: 1.460
N17-C18: 1.463
C18-C19: 1.523
C19-C20: 1.525
C20-C21: 1.528
C21-C22: 1.545
C9-C4: 1.525
C22-C10: 1.565
C22-C16: 1.546

angle: value (degrees)
O1-S2-O3: 118.5
O1-S2-C4: 107.7
O1-S2-C10: 109.0
O3-S2-C4: 107.0
O3-S2-C10: 108.4
C4-S2-C10: 105.4
S2-C4-C5: 107.4
S2-C4-C9: 112.3
C5-C4-C9: 110.8
C4-C5-C6: 109.4
C5-C6-N7: 114.0
C6-N7-C8: 111.5
N7-C8-C9: 114.1
C8-C9-C4: 109.7

### O=S(=O)(C1CCNCC1)[C@H]1CCCCS[C@@H]2NCCCC[C@H]21

bond: length (Å)
O1=S2: 1.440
S2=O3: 1.440
S2-C4: 1.789
C4-C5: 1.528
C5-C6: 1.528
C6-N7: 1.457
N7-C8: 1.456
C8-C9: 1.530
S2-C10: 1.798
C10-C11: 1.541
C11-C12: 1.536
C12-C13: 1.532
C13-C14: 1.525
C14-S15: 1.814
S15-C16: 1.823
C16-N17: 1.462
N17-C18: 1.459
C18-C19: 1.527
C19-C20: 1.527
C20-C21: 1.530
C21-C22: 1.534
C9-C4: 1.525
C22-C10: 1.541
C22-C16: 1.545

angle: value (degrees)
O1-S2-O3: 118.4
O1-S2-C4: 107.7
O1-S2-C10: 106.2
O3-S2-C4: 107.9
O3-S2-C10: 110.4
C4-S2-C10: 105.5
S2-C4-C5: 108.0
S2-C4-C9: 112.3
C5-C4-C9: 110.8
C4-C5-C6: 109.2
C5-C6-N7: 114.0
C6-N7-C8: 111.6
N7-C8-C9: 114.1
C8-C9-C4: 109.5

### O=S(=O)(C1CCNCC1)[C@H]1CCCCS[C@@H]2NCCCC[C@@H]21

bond: length (Å)
O1=S2: 1.439
S2=O3: 1.439
S2-C4: 1.800
C4-C5: 1.533
C5-C6: 1.531
C6-N7: 1.457
N7-C8: 1.459
C8-C9: 1.527
S2-C10: 1.818
C10-C11: 1.544
C11-C12: 1.542
C12-C13: 1.533
C13-C14: 1.527
C14-S15: 1.806
S15-C16: 1.819
C16-N17: 1.460
N17-C18: 1.461
C18-C19: 1.530
C19-C20: 1.526
C20-C21: 1.527
C21-C22: 1.538
C9-C4: 1.533
C22-C10: 1.543
C22-C16: 1.537

angle: value (degrees)
O1-S2-O3: 117.8
O1-S2-C4: 108.9
O1-S2-C10: 110.2
O3-S2-C4: 108.3
O3-S2-C10: 107.6
C4-S2-C10: 103.2
S2-C4-C5: 112.7
S2-C4-C9: 110.1
C5-C4-C9: 111.8
C4-C5-C6: 113.3
C5-C6-N7: 113.9
C6-N7-C8: 111.1
N7-C8-C9: 113.3
C8-C9-C4: 112.3

### Fc1ccc([C@H](Br)C[C@H]2CO2)cc1

bond: length (Å)
F1-C2: 1.342
C2:C3: 1.381
C3:C4: 1.392
C4:C5: 1.392
C5-C6: 1.498
C6-Br7: 1.966
C6-C8: 1.523
C8-C9: 1.502
C9-C10: 1.460
C10-O11: 1.431
C5:C12: 1.396
C12:C13: 1.387
C13:C2: 1.385
O11-C9: 1.432

angle: value (degrees)
F1-C2-C3: 119.0
F1-C2-C13: 118.7
C3-C2-C13: 122.3
C2-C3-C4: 118.3
C3-C4-C5: 121.0
C4-C5-C6: 119.5
C4-C5-C12: 119.1
C6-C5-C12: 121.4
C5-C6-Br7: 110.4
C5-C6-C8: 114.1
Br7-C6-C8: 108.4
C6-C8-C9: 110.4
C8-C9-C10: 121.3
C8-C9-O11: 115.1

### Fc1ccc([C@H](Br)C[C@@H]2CO2)cc1

bond: length (Å)
F1-C2: 1.342
C2:C3: 1.381
C3:C4: 1.392
C4:C5: 1.392
C5-C6: 1.497
C6-Br7: 1.973
C6-C8: 1.522
C8-C9: 1.499
C9-C10: 1.460
C10-O11: 1.431
C5:C12: 1.396
C12:C13: 1.387
C13:C2: 1.385
O11-C9: 1.432

angle: value (degrees)
F1-C2-C3: 119.0
F1-C2-C13: 118.7
C3-C2-C13: 122.3
C2-C3-C4: 118.3
C3-C4-C5: 121.0
C4-C5-C6: 119.7
C4-C5-C12: 119.0
C6-C5-C12: 121.3
C5-C6-Br7: 109.7
C5-C6-C8: 113.6
Br7-C6-C8: 109.4
C6-C8-C9: 112.6
C8-C9-C10: 121.1
C8-C9-O11: 114.7